Conformers (calculated, isolated molecules, atoms numbered as in the SMILES, hydrogens last, from a machine-learned potential, ±0.4 kJ/mol)

C#CC/C=C(\C)Cc1ccccc1

{"conformer": "1", "shape": "C2-C3-C4-C5 118°; C4-C5-C7-C8 113°; C5-C7-C8-C9 -56°", "delta_e_kj_per_mol": 0.00}
{"conformer": "2", "shape": "C2-C3-C4-C5 120°; C4-C5-C7-C8 115°; C5-C7-C8-C9 119°", "delta_e_kj_per_mol": 0.03}
{"conformer": "3", "shape": "C2-C3-C4-C5 128°; C4-C5-C7-C8 -117°; C5-C7-C8-C9 64°", "delta_e_kj_per_mol": 0.77}
{"conformer": "4", "shape": "C2-C3-C4-C5 -117°; C4-C5-C7-C8 119°; C5-C7-C8-C9 118°", "delta_e_kj_per_mol": 0.81}
{"conformer": "5", "shape": "C2-C3-C4-C5 -114°; C4-C5-C7-C8 0°; C5-C7-C8-C9 92°", "delta_e_kj_per_mol": 2.41}

C=CN(C(=O)c1ccccc1C)[C@@]1(Br)CN(C)N[C@@H]1Br

{"conformer": "1", "shape": "C1-C2-N3-C4 -180°; C2-N3-C4-O5 32°; N3-C4-C6-C7 39°; C2-N3-C13-Br14 70°", "delta_e_kj_per_mol": 0.00}
{"conformer": "2", "shape": "C1-C2-N3-C4 -70°; C2-N3-C4-O5 -168°; N3-C4-C6-C7 102°; C2-N3-C13-Br14 84°", "delta_e_kj_per_mol": 0.55}
{"conformer": "3", "shape": "C1-C2-N3-C4 39°; C2-N3-C4-O5 -148°; N3-C4-C6-C7 46°; C2-N3-C13-Br14 80°", "delta_e_kj_per_mol": 3.97}
{"conformer": "4", "shape": "C1-C2-N3-C4 36°; C2-N3-C4-O5 -151°; N3-C4-C6-C7 -134°; C2-N3-C13-Br14 82°", "delta_e_kj_per_mol": 6.16}
{"conformer": "5", "shape": "C1-C2-N3-C4 -130°; C2-N3-C4-O5 165°; N3-C4-C6-C7 87°; C2-N3-C13-Br14 -88°", "delta_e_kj_per_mol": 11.61}

CN(C)[C@@]12COCC[C@@H]1COCN2

{"conformer": "1", "shape": "C1-N2-C4-C5 169°; N2 on C4 axial; N13 on C4 equatorial; C10 on C9 axial; N2 on C4 equatorial; C5 on C4 axial; C8 on C9 equatorial", "delta_e_kj_per_mol": 0.00}
{"conformer": "2", "shape": "C1-N2-C4-C5 47°; N2 on C4 axial; N13 on C4 equatorial; C10 on C9 axial; N2 on C4 equatorial; C5 on C4 axial; C8 on C9 equatorial", "delta_e_kj_per_mol": 0.66}
{"conformer": "3", "shape": "C1-N2-C4-C5 -34°", "delta_e_kj_per_mol": 10.63}
{"conformer": "4", "shape": "C1-N2-C4-C5 -71°", "delta_e_kj_per_mol": 16.94}
{"conformer": "5", "shape": "C1-N2-C4-C5 48°", "delta_e_kj_per_mol": 19.75}

CC(=O)Cc1cccc(C)c1

{"conformer": "1", "shape": "C1-C2-C4-C5 -72°; C2-C4-C5-C6 112°", "delta_e_kj_per_mol": 0.00}
{"conformer": "2", "shape": "C1-C2-C4-C5 74°; C2-C4-C5-C6 -110°", "delta_e_kj_per_mol": 0.07}
{"conformer": "3", "shape": "C1-C2-C4-C5 75°; C2-C4-C5-C6 65°", "delta_e_kj_per_mol": 0.42}
{"conformer": "4", "shape": "C1-C2-C4-C5 -175°; C2-C4-C5-C6 94°", "delta_e_kj_per_mol": 5.42}

C[C@@H](c1c[nH]nn1)[C@H]1C[C@@H](S(=O)(=O)N[C@@H]2CCNCN2)C1

{"conformer": "1", "shape": "C1-C2-C3-C4 33°; C1-C2-C8-C9 -174°; C9-C10-S11-O12 162°; C10-S11-N14-C15 -107°; S11-N14-C15-C16 -87°; N14 on C15 equatorial; hydrogen bond N20-H···N6 2.30 Å", "delta_e_kj_per_mol": 0.00}
{"conformer": "2", "shape": "C1-C2-C3-C4 -122°; C1-C2-C8-C9 67°; C9-C10-S11-O12 46°; C10-S11-N14-C15 100°; S11-N14-C15-C16 -161°; N14 on C15 equatorial", "delta_e_kj_per_mol": 3.13}
{"conformer": "3", "shape": "C1-C2-C3-C4 -148°; C1-C2-C8-C9 180°; C9-C10-S11-O12 -78°; C10-S11-N14-C15 102°; S11-N14-C15-C16 -67°; N14 on C15 equatorial", "delta_e_kj_per_mol": 4.51}
{"conformer": "4", "shape": "C1-C2-C3-C4 -124°; C1-C2-C8-C9 68°; C9-C10-S11-O12 41°; C10-S11-N14-C15 116°; S11-N14-C15-C16 -75°; N14 on C15 equatorial", "delta_e_kj_per_mol": 4.72}
{"conformer": "5", "shape": "C1-C2-C3-C4 11°; C1-C2-C8-C9 64°; C9-C10-S11-O12 -67°; C10-S11-N14-C15 -64°; S11-N14-C15-C16 -145°; N14 on C15 equatorial", "delta_e_kj_per_mol": 5.21}

C[C@@H](c1c[nH]nn1)[C@H]1C[C@@H](S(=O)(=O)N[C@H]2CCNCN2)C1

{"conformer": "1", "shape": "C1-C2-C3-C4 9°; C1-C2-C8-C9 64°; C9-C10-S11-O12 55°; C10-S11-N14-C15 -99°; S11-N14-C15-C16 162°; N14 on C15 equatorial", "delta_e_kj_per_mol": 0.00}
{"conformer": "2", "shape": "C1-C2-C3-C4 30°; C1-C2-C8-C9 -174°; C9-C10-S11-O12 66°; C10-S11-N14-C15 95°; S11-N14-C15-C16 114°; N14 on C15 equatorial", "delta_e_kj_per_mol": 5.58}
{"conformer": "3", "shape": "C1-C2-C3-C4 -115°; C1-C2-C8-C9 67°; C9-C10-S11-O12 61°; C10-S11-N14-C15 94°; S11-N14-C15-C16 83°; N14 on C15 equatorial", "delta_e_kj_per_mol": 7.11}
{"conformer": "4", "shape": "C1-C2-C3-C4 -118°; C1-C2-C8-C9 69°; C9-C10-S11-O12 56°; C10-S11-N14-C15 66°; S11-N14-C15-C16 140°; N14 on C15 equatorial", "delta_e_kj_per_mol": 7.58}
{"conformer": "5", "shape": "C1-C2-C3-C4 -148°; C1-C2-C8-C9 -180°; C9-C10-S11-O12 172°; C10-S11-N14-C15 -93°; S11-N14-C15-C16 162°; N14 on C15 equatorial; hydrogen bond N20-H···O12 2.29 Å", "delta_e_kj_per_mol": 13.59}